Calculated deprotonation enthalpies (isolated molecules, 298.15 K, from a machine-learned potential, ±0.5 kcal/mol)

N#CC1CN(S)CCO1:

ion formed: atom, deprotonation enthalpy (kcal/mol)
- N#CC1CN([S-])CCO1: S, 341.3
- N#C[C-]1CN(S)CCO1: C, 365.4

CN(C)CC(=O)NCCN:

- CN(C)CC(=O)[N-]CCN: N, 357.1
- CN(C)[CH-]C(=O)NCCN: C, 372.4
- CN(C)CC(=O)NCC[NH-]: N, 382.3

CC(=O)OCC(=O)CCc1ccccc1:

- CC(=O)OCC(=O)[CH-]Cc1ccccc1: C, 354.7
- CC(=O)O[CH-]C(=O)CCc1ccccc1: C, 355.8
- [CH2-]C(=O)OCC(=O)CCc1ccccc1: C, 361.1

CSCC(=O)OCNC(C)=O:

- CS[CH-]C(=O)OCNC(C)=O: C, 350.2
- CSCC(=O)OC[N-]C(C)=O: N, 351.7
- [CH2-]C(=O)NCOC(=O)CSC: C, 364.9

COCC(=O)N(C)CS(C)(=O)=O:

- CO[CH-]C(=O)N(C)CS(C)(=O)=O: C, 358.3
- [CH2-]S(=O)(=O)CN(C)C(=O)COC: C, 358.7
- COCC(=O)N(C)[CH-]S(C)(=O)=O: C, 360.3

Sc1ccc(C2CC2)s1:

- [S-]c1ccc(C2CC2)s1: S, 336.0

CC(=O)C1NC(S(C)(=O)=O)Cc2nc(CCO)[nH]c21:

- CC(=O)C1NC(S(C)(=O)=O)Cc2nc(CCO)[n-]c21: N, 330.5
- CC(=O)[C-]1NC(S(C)(=O)=O)Cc2nc(CCO)[nH]c21: C, 331.8
- [CH2-]C(=O)C1NC(S(C)(=O)=O)Cc2nc(CCO)[nH]c21: C, 341.9
- CC(=O)C1[N-]C(S(C)(=O)=O)Cc2nc(CCO)[nH]c21: N, 351.8
- [CH2-]S(=O)(=O)C1Cc2nc(CCO)[nH]c2C(C(C)=O)N1: C, 357.1
- CC(=O)C1N[C-](S(C)(=O)=O)Cc2nc(CCO)[nH]c21: C, 360.3

C=CN=CC=CC(N)=O:

- C=CN=CC=CC([NH-])=O: N, 349.8

C=CC1CCC(O)C(C(C)=O)C1:

- C=CC1CCC(O)C(C([CH2-])=O)C1: C, 354.7
- C=CC1CCC(O)[C-](C(C)=O)C1: C, 356.5
- C=CC1CCC([O-])C(C(C)=O)C1: O, 363.3

CCC1CCCCC1=O:

- CC[C-]1CCCCC1=O: C, 366.7
- CCC1CCC[CH-]C1=O: C, 368.0